## Conformers of CS[C@H](O)/C=C\c1ccc(C)cc1, computed (gas phase, atoms numbered as in the SMILES, hydrogens last, ±0.4 kJ/mol)

conformer: shape, ΔE (kJ/mol)
- 1: C1-S2-C3-O4 -62°; S2-C3-O4-H18 -55°; S2-C3-C5-C6 -103°; C5-C6-C7-C8 -145°, 0.0
- 2: C1-S2-C3-O4 -61°; S2-C3-O4-H18 -54°; S2-C3-C5-C6 -105°; C5-C6-C7-C8 -143°, 0.1
- 3: C1-S2-C3-O4 68°; S2-C3-O4-H18 49°; S2-C3-C5-C6 -99°; C5-C6-C7-C8 37°, 1.1
- 4: C1-S2-C3-O4 69°; S2-C3-O4-H18 48°; S2-C3-C5-C6 -99°; C5-C6-C7-C8 37°, 1.2
- 5: C1-S2-C3-O4 62°; S2-C3-O4-H18 46°; S2-C3-C5-C6 -134°; C5-C6-C7-C8 143°, 5.3